**Calculated dissociation curves (gas phase, molecules kept rigid in the shapes that they have in contact, zero with the same shapes far apart, from a machine-learned potential, ±0.4 kJ/mol)**

F[C@@H](S)CBr and F (hydrogen fluoride), F···H

| distance (Å) | interaction energy (kJ/mol) |
| --- | --- |
| 1.41 | -4.7 |
| 1.61 | -23.4 |
| 1.81 | -27.2 |
| 2.01 | -25.3 |
| 2.21 | -21.6 |
| 2.51 | -15.9 |
| 2.81 | -11.2 |
| 3.31 | -6.1 |
| 3.81 | -3.3 |
| 4.81 | -1.0 |
| 5.81 | -0.3 |
| 7.81 | 0.0 |

[NH4+] (ammonium) and N#Cc1ccccc1 (benzonitrile), H···N

| distance (Å) | interaction energy (kJ/mol) |
| --- | --- |
| 1.26 | -72.5 |
| 1.46 | -117.5 |
| 1.66 | -127.2 |
| 1.86 | -121.9 |
| 2.06 | -110.9 |
| 2.36 | -92.8 |
| 2.66 | -77.0 |
| 3.16 | -57.8 |
| 3.66 | -45.1 |
| 4.66 | -29.9 |
| 5.66 | -21.3 |
| 7.66 | -12.8 |

O=C=NCCCl and CSC (dimethyl sulfide), C···S

| distance (Å) | interaction energy (kJ/mol) |
| --- | --- |
| 2.85 | -10.2 |
| 3.05 | -17.0 |
| 3.25 | -18.5 |
| 3.45 | -17.7 |
| 3.65 | -15.9 |
| 3.95 | -12.8 |
| 4.25 | -10.0 |
| 4.75 | -6.5 |
| 5.25 | -4.3 |
| 6.25 | -2.0 |
| 7.25 | -1.0 |
| 9.25 | -0.4 |

C1CCOC1 (tetrahydrofuran) and Cc1ccccc1 (toluene), C···C

| distance (Å) | interaction energy (kJ/mol) |
| --- | --- |
| 3.12 | -9.8 |
| 3.32 | -19.5 |
| 3.52 | -21.8 |
| 3.72 | -20.5 |
| 3.92 | -17.9 |
| 4.22 | -13.7 |
| 4.52 | -10.1 |
| 5.02 | -6.0 |
| 5.52 | -3.6 |
| 6.52 | -1.5 |
| 7.52 | -0.7 |
| 9.52 | -0.2 |

N#C/C=C/[SiH3] and OC=O, N···H

| distance (Å) | interaction energy (kJ/mol) |
| --- | --- |
| 1.51 | -15.7 |
| 1.71 | -35.4 |
| 1.91 | -39.7 |
| 2.11 | -37.4 |
| 2.31 | -32.8 |
| 2.61 | -25.5 |
| 2.91 | -19.3 |
| 3.41 | -12.3 |
| 3.91 | -8.1 |
| 4.91 | -3.9 |
| 5.91 | -2.1 |
| 7.91 | -0.9 |

C[P@@H]C1CC1 and CN(C)C (trimethylamine), P···N

| distance (Å) | interaction energy (kJ/mol) |
| --- | --- |
| 3.55 | -9.0 |
| 3.75 | -14.8 |
| 3.95 | -16.2 |
| 4.15 | -15.4 |
| 4.35 | -13.7 |
| 4.65 | -10.8 |
| 4.95 | -8.1 |
| 5.45 | -5.0 |
| 5.95 | -3.1 |
| 6.95 | -1.3 |
| 7.95 | -0.6 |
| 9.95 | -0.2 |